**Heats of reaction (computed, gas phase, 298.15 K, ±0.7 kcal/mol)**

reaction: heat of reaction (kcal/mol)
- CNC(=O)CCCCN + O -> NCCCCC(=O)O + CN: 6.9
- CCCCN + O=C=O -> NCCCCC(=O)O: 6.0
- CCC(O)C(O)Cc1ccc(OC)cc1 -> CCC(O)C(=O)Cc1ccc(OC)cc1 + [H][H]: 15.4
- CCC(O)(Cl)C(=O)Cc1ccc(OC)cc1 + Cl -> CCC(O)C(=O)Cc1ccc(OC)cc1 + ClCl: 34.5
- C=CC(O)C(=O)OCN(C)C -> C#CC(O)C(=O)OCN(C)C + [H][H]: 44.8
- C#CC + CN(C)COC(=O)CO -> C#CC(O)C(=O)OCN(C)C + C: 0.4